Enthalpies of homolysis of Cc1ccc(C#N)c(CSc2ccc(C(F)(F)F)[nH]2)c1NO (computed, gas phase, 298.15 K, machine-learned potential, ±0.7 kcal/mol)

| bond | radicals formed | enthalpy of homolysis (kcal/mol) |
| --- | --- | --- |
| C-C | [CH3] (methyl radical) + N#Cc1cc[c]c(NO)c1CSc1ccc(C(F)(F)F)[nH]1 | 103.9 |
| C-C | Cc1cc[c]c(CSc2ccc(C(F)(F)F)[nH]2)c1NO + [C]#N | 133.6 |
| C-C | Cc1ccc(C#N)[c]c1NO + [CH2]Sc1ccc(C(F)(F)F)[nH]1 | 102.9 |
| C-S | [CH2]c1c(C#N)ccc(C)c1NO + FC(F)(F)c1ccc([S])[nH]1 | 53.4 |
| C-S | Cc1ccc(C#N)c(C[S])c1NO + FC(F)(F)c1cc[c][nH]1 | 100.2 |
| C-C | Cc1ccc(C#N)c(CSc2cc[c][nH]2)c1NO + F[C](F)F | 117.7 |
| C-F | Cc1ccc(C#N)c(CSc2ccc([C](F)F)[nH]2)c1NO + [F] (fluorine atom) | 119.4 |
| C-N | Cc1[c]c(CSc2ccc(C(F)(F)F)[nH]2)c(C#N)cc1 + [NH]O | 84.6 |
| N-O | Cc1ccc(C#N)c(CSc2ccc(C(F)(F)F)[nH]2)c1[NH] + [OH] (hydroxyl radical) | 49.4 |
| C-H | [CH2]c1ccc(C#N)c(CSc2ccc(C(F)(F)F)[nH]2)c1NO + [H] (hydrogen atom) | 90.5 |
| C-H | Cc1[c]cc(C#N)c(CSc2ccc(C(F)(F)F)[nH]2)c1NO + [H] (hydrogen atom) | 113.6 |
| C-H | Cc1c[c]c(C#N)c(CSc2ccc(C(F)(F)F)[nH]2)c1NO + [H] (hydrogen atom) | 115.2 |
| C-H | Cc1ccc(C#N)c([CH]Sc2ccc(C(F)(F)F)[nH]2)c1NO + [H] (hydrogen atom) | 89.7 |
| C-H | Cc1ccc(C#N)c(CSc2[c]cc(C(F)(F)F)[nH]2)c1NO + [H] (hydrogen atom) | 120.8 |
| C-H | Cc1ccc(C#N)c(CSc2c[c]c(C(F)(F)F)[nH]2)c1NO + [H] (hydrogen atom) | 120.2 |
| N-H | Cc1ccc(C#N)c(CSC2=CC=C(C(F)(F)F)[N]2)c1NO + [H] (hydrogen atom) | 93.8 |
| N-H | Cc1ccc(C#N)c(CSc2ccc(C(F)(F)F)[nH]2)c1[N]O + [H] (hydrogen atom) | 78.7 |
| O-H | Cc1ccc(C#N)c(CSc2ccc(C(F)(F)F)[nH]2)c1N[O] + [H] (hydrogen atom) | 74.9 |